# Geometry and vibrations (calculated, isolated molecules, Å, at the energy minimum)

## N[C@@]1(OC(=O)c2ccccc2)CCNC[C@@H]2[C@H](Cl)CC[C@@H]21, C16H21ClN2O2

Harmonic vibrations (cm^-1): 25, 32, 33, 80, 91, 147, 156, 166, 173, 210, 222, 252, 273, 288, 300, 315, 360, 379, 396, 404, 410, 431, 445, 466, 479, 517, 536, 577, 589, 624, 673, 698, 717, 721, 736, 757, 805, 808, 820, 841, 866, 867, 878, 896, 906, 955, 957, 961, 983, 1000, 1014, 1015, 1018, 1031, 1042, 1046, 1063, 1080, 1096, 1101, 1125, 1145, 1164, 1174, 1175, 1184, 1193, 1214, 1237, 1246, 1273, 1278, 1295, 1310, 1313, 1320, 1335, 1339, 1345, 1348, 1353, 1364, 1370, 1391, 1401, 1418, 1441, 1474, 1484, 1493, 1494, 1506, 1510, 1511, 1528, 1632, 1651, 1670, 1752, 2976, 3001, 3056, 3059, 3061, 3067, 3077, 3079, 3085, 3107, 3113, 3119, 3126, 3184, 3195, 3204, 3213, 3216, 3521, 3544, 3611
Zero-point energy: 938 kJ/mol
Entropy at 298.15 K (vibrations below 60 cm^-1 counted as 60): 570.1 J/(mol K)
Rotational constants (GHz): 0.409, 0.205, 0.170

42
N[C@@]1(OC(=O)c2ccccc2)CCNC[C@@H]2[C@H](Cl)CC[C@@H]21
N 1.2136 0.9417 2.5153
C 1.2452 0.4395 1.1778
O -0.0750 0.5416 0.5043
C -0.6661 1.7340 0.4080
O -0.1973 2.7725 0.8192
C -1.9896 1.6502 -0.2710
C -2.4993 0.4461 -0.7561
C -3.7396 0.4227 -1.3823
C -4.4706 1.5976 -1.5245
C -3.9614 2.7997 -1.0417
C -2.7225 2.8272 -0.4164
C 2.2977 1.2206 0.3892
C 2.1695 1.2009 -1.1246
N 2.4906 -0.0931 -1.7055
C 1.5511 -1.1650 -1.3889
C 1.9101 -1.8188 -0.0555
C 1.2399 -3.1838 0.1735
Cl 1.1223 -4.2393 -1.2637
C -0.1044 -2.8607 0.7906
C 0.2996 -1.8444 1.8553
C 1.5084 -1.0681 1.2512
H 0.9475 1.9166 2.5193
H 0.5701 0.4220 3.0959
H -1.9263 -0.4618 -0.6420
H -4.1348 -0.5101 -1.7580
H -5.4357 1.5766 -2.0106
H -4.5294 3.7120 -1.1531
H -2.3060 3.7478 -0.0342
H 2.2527 2.2566 0.7201
H 3.2723 0.8235 0.6762
H 1.1694 1.5515 -1.4121
H 2.8837 1.9215 -1.5233
H 2.5402 0.0077 -2.7092
H 0.5075 -0.8297 -1.4059
H 1.6630 -1.9235 -2.1609
H 2.9925 -1.9449 -0.0830
H 1.8361 -3.7534 0.8853
H -0.7475 -2.4037 0.0372
H -0.6089 -3.7381 1.1889
H -0.5268 -1.1856 2.1134
H 0.6075 -2.3635 2.7631
H 2.3506 -1.1429 1.9387

## N[C@@]1(OC(=O)c2ccccc2)CCNC[C@@H]2[C@H]1CC[C@@H]2Cl, C16H21ClN2O2

Harmonic vibrations (cm^-1): 26, 31, 60, 61, 116, 122, 156, 163, 174, 198, 216, 222, 289, 293, 310, 338, 356, 372, 381, 394, 411, 426, 448, 453, 481, 505, 578, 590, 617, 625, 638, 695, 699, 716, 722, 746, 783, 785, 800, 824, 859, 867, 868, 894, 905, 928, 958, 960, 972, 990, 1000, 1014, 1018, 1019, 1042, 1046, 1053, 1072, 1089, 1096, 1135, 1135, 1165, 1174, 1177, 1188, 1193, 1202, 1214, 1261, 1270, 1287, 1291, 1318, 1323, 1330, 1337, 1340, 1345, 1348, 1352, 1371, 1384, 1391, 1402, 1417, 1428, 1480, 1484, 1487, 1488, 1498, 1506, 1510, 1528, 1632, 1651, 1670, 1744, 2988, 3026, 3037, 3038, 3047, 3058, 3069, 3095, 3104, 3118, 3122, 3125, 3129, 3183, 3194, 3204, 3213, 3217, 3518, 3536, 3629
Zero-point energy: 937 kJ/mol
Entropy at 298.15 K (vibrations below 60 cm^-1 counted as 60): 574.1 J/(mol K)
Rotational constants (GHz): 0.554, 0.159, 0.141

42
N[C@@]1(OC(=O)c2ccccc2)CCNC[C@@H]2[C@H]1CC[C@@H]2Cl
N 1.6790 -1.0079 -0.0220
C 0.7968 0.0586 -0.3145
O -0.1830 0.3488 0.7900
C 0.2552 0.5223 2.0353
O 1.4170 0.4699 2.3803
C -0.8595 0.7936 2.9884
C -2.1890 0.8556 2.5728
C -3.1910 1.1198 3.4984
C -2.8687 1.3223 4.8363
C -1.5418 1.2597 5.2515
C -0.5379 0.9957 4.3295
C 1.5535 1.3655 -0.5480
C 2.6949 1.2901 -1.5612
N 2.3725 0.9211 -2.9288
C 1.9024 -0.4433 -3.1042
C 0.4163 -0.6578 -2.8344
C -0.1814 -0.2678 -1.4472
C -1.1772 -1.3975 -1.0990
C -1.4487 -2.1035 -2.4254
C -0.0995 -2.0710 -3.1197
Cl 0.9610 -3.3493 -2.4136
H 2.1708 -0.8455 0.8449
H 1.2258 -1.9088 -0.0055
H -2.4285 0.6992 1.5318
H -4.2215 1.1690 3.1766
H -3.6501 1.5291 5.5540
H -1.2916 1.4173 6.2909
H 0.4993 0.9440 4.6274
H 1.9766 1.6851 0.4047
H 0.8263 2.1221 -0.8528
H 3.4394 0.5794 -1.2030
H 3.1760 2.2691 -1.5875
H 1.7293 1.5848 -3.3411
H 2.0922 -0.7486 -4.1368
H 2.4991 -1.0856 -2.4614
H -0.1141 -0.0422 -3.5714
H -0.7538 0.6511 -1.5795
H -0.7362 -2.1048 -0.3964
H -2.0803 -1.0119 -0.6329
H -2.1489 -1.5209 -3.0297
H -1.8455 -3.1101 -2.3155
H -0.1350 -2.2967 -4.1814

## C=C[C@@H]1CC[C@@H]2[C@@H]1CC[C@@H]2S(=O)(=O)Nc1nc2ccccc2[nH]1, C17H21N3O2S

Harmonic vibrations (cm^-1): 16, 34, 38, 46, 73, 99, 104, 121, 138, 179, 215, 235, 245, 254, 272, 288, 306, 324, 353, 372, 394, 435, 445, 468, 500, 542, 546, 555, 565, 572, 592, 629, 636, 669, 678, 718, 730, 749, 758, 769, 774, 818, 844, 850, 857, 861, 898, 904, 921, 929, 936, 944, 945, 965, 986, 993, 1013, 1021, 1022, 1026, 1039, 1047, 1099, 1117, 1133, 1145, 1159, 1166, 1185, 1185, 1199, 1224, 1227, 1237, 1254, 1260, 1287, 1295, 1297, 1302, 1311, 1316, 1326, 1328, 1330, 1344, 1346, 1351, 1373, 1398, 1401, 1406, 1424, 1467, 1490, 1494, 1497, 1504, 1511, 1522, 1538, 1598, 1637, 1678, 1690, 2998, 3027, 3044, 3054, 3058, 3068, 3068, 3075, 3101, 3111, 3116, 3126, 3128, 3143, 3186, 3196, 3206, 3213, 3235, 3572, 3631
Zero-point energy: 961 kJ/mol
Entropy at 298.15 K (vibrations below 60 cm^-1 counted as 60): 604.5 J/(mol K)
Rotational constants (GHz): 0.453, 0.136, 0.121

44
C=C[C@@H]1CC[C@@H]2[C@@H]1CC[C@@H]2S(=O)(=O)Nc1nc2ccccc2[nH]1
C -4.7730 -1.5925 -2.6789
C -3.6571 -1.0808 -2.1608
C -3.6110 -0.2150 -0.9411
C -2.9418 1.1726 -1.2417
C -1.6521 1.2663 -0.3863
C -1.3448 -0.2069 -0.1572
C -2.7137 -0.7797 0.1691
C -2.4162 -2.2480 0.4126
C -1.1350 -2.1765 1.2755
C -0.4142 -0.8468 0.8795
S -0.1251 0.1346 2.3295
O -1.3582 0.6262 2.8465
O 0.7879 -0.5870 3.1619
N 0.6989 1.4658 1.7956
C 1.9331 1.3313 1.1615
N 2.2656 1.9948 0.0903
C 3.5785 1.5998 -0.1493
C 4.4507 1.9856 -1.1645
C 5.7147 1.4144 -1.1818
C 6.1098 0.4787 -0.2137
C 5.2531 0.0831 0.8044
C 3.9912 0.6634 0.8137
N 2.9040 0.5155 1.6562
H -4.7533 -2.2072 -3.5671
H -5.7371 -1.4029 -2.2249
H -2.7095 -1.2874 -2.6509
H -4.6317 -0.0794 -0.5828
H -2.6917 1.2312 -2.3013
H -3.6217 1.9958 -1.0311
H -0.8590 1.8184 -0.8895
H -1.8803 1.7536 0.5638
H -1.0311 -0.6292 -1.1196
H -3.0262 -0.3300 1.1174
H -2.2173 -2.7559 -0.5325
H -3.2121 -2.7882 0.9217
H -0.4772 -3.0307 1.1347
H -1.4028 -2.1510 2.3318
H 0.5876 -1.0255 0.4869
H 0.1057 2.1422 1.3335
H 4.1431 2.7055 -1.9089
H 6.4138 1.6934 -1.9569
H 7.1038 0.0577 -0.2608
H 5.5587 -0.6356 1.5510
H 2.7932 -0.0739 2.4645

## O=[N+]([O-])C/C=C/c1cccc(-c2ccccc2)c1, C15H13NO2

Harmonic vibrations (cm^-1): 10, 20, 40, 54, 72, 87, 108, 144, 236, 264, 280, 303, 327, 377, 412, 426, 464, 486, 521, 595, 604, 623, 630, 659, 704, 711, 732, 747, 770, 808, 851, 860, 898, 910, 926, 937, 941, 988, 990, 993, 999, 1006, 1015, 1018, 1046, 1074, 1102, 1110, 1132, 1174, 1188, 1202, 1214, 1218, 1288, 1303, 1318, 1326, 1339, 1350, 1358, 1373, 1408, 1457, 1480, 1489, 1515, 1540, 1614, 1620, 1632, 1649, 1656, 1708, 3084, 3142, 3170, 3177, 3178, 3180, 3185, 3188, 3191, 3196, 3199, 3204, 3209
Zero-point energy: 644 kJ/mol
Entropy at 298.15 K (vibrations below 60 cm^-1 counted as 60): 530.5 J/(mol K)
Rotational constants (GHz): 0.685, 0.184, 0.150

31
O=[N+]([O-])C/C=C/c1cccc(-c2ccccc2)c1
O -2.6442 4.2452 -1.1727
N -3.1490 3.5875 -2.0687
O -3.3078 3.9589 -3.2192
C -3.6148 2.2033 -1.7091
C -2.4803 1.3993 -1.1752
C -2.0639 0.2819 -1.7804
C -0.9798 -0.6003 -1.3358
C -0.7729 -1.8016 -2.0162
C 0.2310 -2.6756 -1.6162
C 1.0417 -2.3580 -0.5362
C 0.8605 -1.1549 0.1558
C 1.7289 -0.8051 1.3011
C 2.1055 -1.7771 2.2313
C 2.9176 -1.4492 3.3100
C 3.3693 -0.1441 3.4736
C 3.0030 0.8306 2.5519
C 2.1885 0.5028 1.4749
C -0.1507 -0.2896 -0.2541
H -4.0375 1.7814 -2.6140
H -4.3891 2.3613 -0.9601
H -2.0202 1.7651 -0.2674
H -2.5735 -0.0315 -2.6864
H -1.4034 -2.0501 -2.8598
H 0.3862 -3.6004 -2.1534
H 1.8364 -3.0287 -0.2395
H 1.7406 -2.7894 2.1207
H 3.1913 -2.2110 4.0262
H 4.0017 0.1111 4.3120
H 3.3578 1.8451 2.6660
H 1.9254 1.2606 0.7492
H -0.2982 0.6325 0.2917

## C#CN(C(=O)c1nnc(O)n1C)[Si](C)(C)C, C9H14N4O2Si

Harmonic vibrations (cm^-1): 26, 49, 58, 73, 105, 114, 115, 136, 141, 156, 172, 195, 204, 212, 228, 237, 267, 276, 297, 346, 355, 402, 412, 456, 463, 489, 547, 580, 646, 651, 669, 696, 701, 704, 710, 729, 778, 780, 784, 792, 863, 875, 880, 929, 1018, 1096, 1098, 1162, 1171, 1209, 1288, 1292, 1298, 1301, 1326, 1436, 1452, 1459, 1461, 1465, 1469, 1474, 1482, 1496, 1511, 1541, 1601, 1617, 1724, 2197, 3030, 3031, 3032, 3081, 3102, 3106, 3110, 3136, 3150, 3153, 3170, 3178, 3472, 3810
Zero-point energy: 601 kJ/mol
Entropy at 298.15 K (vibrations below 60 cm^-1 counted as 60): 584.2 J/(mol K)
Rotational constants (GHz): 0.831, 0.345, 0.275

30
C#CN(C(=O)c1nnc(O)n1C)[Si](C)(C)C
C -1.0263 3.6736 0.9773
C -0.6913 2.5597 0.6675
N -0.3159 1.3143 0.2661
C 0.4130 0.6204 1.2205
O 0.5398 0.9852 2.3728
C 1.0861 -0.6073 0.7627
N 1.4285 -0.8884 -0.4664
N 2.1003 -2.0912 -0.4505
C 2.1315 -2.4620 0.8026
O 2.6836 -3.5748 1.2879
N 1.5221 -1.5834 1.6245
C 1.3897 -1.6866 3.0699
Si -0.9911 0.7675 -1.3299
C -1.5157 -1.0163 -1.2342
C -2.5275 1.7966 -1.5377
C 0.1945 1.1553 -2.6979
H -1.3218 4.6506 1.2650
H 3.0534 -4.0509 0.5367
H 2.0033 -0.9351 3.5548
H 0.3545 -1.5300 3.3538
H 1.7098 -2.6832 3.3568
H -2.3399 -1.1645 -1.9353
H -0.7152 -1.7051 -1.4894
H -1.8883 -1.2666 -0.2394
H -3.0362 1.4676 -2.4467
H -3.2165 1.6707 -0.7021
H -2.3078 2.8578 -1.6362
H -0.2804 0.9599 -3.6616
H 0.4674 2.2114 -2.6718
H 1.0966 0.5544 -2.6198